**Isomers (computed, gas phase, 298.15 K, ±0.3 kcal/mol)**

C9H17NO2S:

{"isomer": "CN(C)[C@@H]1CCC=C[C@H]1S(C)(=O)=O", "enthalpy_above_the_lowest_of_these_kcal_per_mol": 0.0}
{"isomer": "CN(C)[C@@H]1CCC=C[C@@H]1S(C)(=O)=O", "enthalpy_above_the_lowest_of_these_kcal_per_mol": 3.0}

C9H12O2S:

{"isomer": "C=CC[C@@H](C=C)S/C=C/C(=O)O", "enthalpy_above_the_lowest_of_these_kcal_per_mol": 0.0}
{"isomer": "C=CC[C@@H](C=C)S/C=C\\C(=O)O", "enthalpy_above_the_lowest_of_these_kcal_per_mol": 0.0}

C14H19FN2O3S:

{"isomer": "NC(=O)[C@@H]1C[C@H]2CSC[C@H]2N1C#C[C@@H]1C[C@@](O)(F)CCO1", "enthalpy_above_the_lowest_of_these_kcal_per_mol": 0.0}
{"isomer": "NC(=O)[C@@H]1C[C@@H]2CSC[C@H]2N1C#C[C@@H]1C[C@@](O)(F)CCO1", "enthalpy_above_the_lowest_of_these_kcal_per_mol": 6.3}
{"isomer": "NC(=O)[C@@H]1C[C@@H]2CSC[C@H]2N1C#C[C@H]1C[C@](O)(F)CCO1", "enthalpy_above_the_lowest_of_these_kcal_per_mol": 6.4}
{"isomer": "NC(=O)[C@@H]1C[C@@H]2CSC[C@H]2N1C#C[C@H]1C[C@@](O)(F)CCO1", "enthalpy_above_the_lowest_of_these_kcal_per_mol": 6.7}

C20H36N2O2:

{"isomer": "CCO[C@@]12CCC[C@@H]1[C@H](/N=N/[C@H]1OCCC[C@H]1C(C)(C)C)CCC2", "enthalpy_above_the_lowest_of_these_kcal_per_mol": 0.0}
{"isomer": "CCO[C@@]12CCC[C@@H](/N=N/[C@H]3OCCC[C@@H]3C(C)(C)C)[C@@H]1CCC2", "enthalpy_above_the_lowest_of_these_kcal_per_mol": 2.7}
{"isomer": "CCO[C@@]12CCC[C@@H](/N=N/[C@@H]3OCCC[C@H]3C(C)(C)C)[C@@H]1CCC2", "enthalpy_above_the_lowest_of_these_kcal_per_mol": 3.4}